Reaction thermochemistry (computed, isolated molecules, 298.15 K, ±0.7 kcal/mol):

reaction: heat of reaction (kcal/mol), ΔG (kcal/mol)
O=C(O)N(F)c1ccco1 + ClCl (chlorine) → O=C(O)N(F)c1ccc(Cl)o1 + Cl (hydrogen chloride): -25.9, -25.3
COCCC=S + ClCl (chlorine) → COCC(Cl)C=S + Cl (hydrogen chloride): -27.7, -27.3
c1ccc(C2CCN=N2)cc1 + ClCl (chlorine) → Clc1ccc(C2CCN=N2)cc1 + Cl (hydrogen chloride): -29.3, -28.9
CC(=O)NC1CCCC1[N+](=O)[O-] + C (methane) → CC (ethane) + O=CNC1CCCC1[N+](=O)[O-]: 9.2, 9.1
COC(C)(CC(=O)O)OC + CO (methanol) → COC(=O)CC(C)(OC)OC + O (water): -5.3, -4.2
O=C1OCCC1Cc1ccccc1 + ClCl (chlorine) → O=C1OCCC1Cc1ccc(Cl)cc1 + Cl (hydrogen chloride): -29.5, -29.0
C=CCCOP(OC)OC + C=CC=C (1,3-butadiene) → COP(OC)OCCC1CC=CCC1: -39.8, -24.5
COc1c(NN)nnn1C(=O)O + CO (methanol) → COC(=O)n1nnc(NN)c1OC + O (water): -1.6, -0.4